# Bond dissociation enthalpies, calculated (isolated molecules, 298.15 K, some bonds left out, machine-learned potential, ±1.9 kJ/mol)

## COCC(C)(C)C#N

bond: radicals formed; bond dissociation enthalpy (kJ/mol)
C-O: [CH3] + CC(C)(C#N)C[O]; 350.5
C-O: C[O] + [CH2]C(C)(C)C#N; 365.7
C-C: [CH2]OC + C[C](C)C#N; 319.9
C-C: COC[C](C)C#N + [CH3]; 340.6
C-C: COC[C](C)C + [C]#N; 496.6
C-H: [CH2]OCC(C)(C)C#N + [H]; 405.4
C-H: CO[CH]C(C)(C)C#N + [H]; 401.0
C-H: [CH2]C(C)(C#N)COC + [H]; 433.2

## NC1COC(Br)C1

C-N: [NH2] + BrC1C[CH]CO1; 356.6
C-Br: NC1C[CH]OC1 + [Br]; 289.7
N-H: [NH]C1COC(Br)C1 + [H]; 425.1
C-H: N[C]1COC(Br)C1 + [H]; 387.9
C-H: NC1[CH]OC(Br)C1 + [H]; 401.6
C-H: NC1CO[C](Br)C1 + [H]; 405.2

## CC(=O)OC1C=CC=C1

C-C: [CH3] + O=[C]OC1C=CC=C1; 394.2
C-O: C[C]=O + [O]C1C=CC=C1; 418.2
C-O: CC([O])=O + [CH]1C=CC=C1; 280.8
C-H: [CH2]C(=O)OC1C=CC=C1 + [H]; 412.2
C-H: CC(=O)O[C]1C=CC=C1 + [H]; 323.2
C-H: CC(=O)OC1[C]=CC=C1 + [H]; 490.2
C-H: CC(=O)OC1C=[C]C=C1 + [H]; 482.6

## FN1C=CC=CC1

F-N: [F] + C1=CC[N]C=C1; 193.4
C-H: FN1[C]=CC=CC1 + [H]; 447.0
C-H: FN1C=[C]C=CC1 + [H]; 480.0
C-H: FN1C=C[C]=CC1 + [H]; 470.3
C-H: FN1C=CC=[C]C1 + [H]; 472.2

## FC(F)(F)COCS

C-F: [F] + F[C](F)COCS; 531.0
C-C: F[C](F)F + [CH2]OCS; 398.4
C-O: [CH2]C(F)(F)F + [O]CS; 356.2
C-O: [O]CC(F)(F)F + [CH2]S; 338.8
C-S: [CH2]OCC(F)(F)F + [SH]; 307.2
C-H: FC(F)(F)[CH]OCS + [H]; 406.6
C-H: FC(F)(F)CO[CH]S + [H]; 396.2
S-H: FC(F)(F)COC[S] + [H]; 365.4

## FC(F)COC1CN1

C-F: [F] + F[CH]COC1CN1; 505.2
C-C: F[CH]F + [CH2]OC1CN1; 384.5
C-O: [CH2]C(F)F + [O]C1CN1; 307.3
C-O: [O]CC(F)F + [CH]1CN1; 401.5
C-H: F[C](F)COC1CN1 + [H]; 425.5
C-H: FC(F)[CH]OC1CN1 + [H]; 406.8
C-H: FC(F)CO[C]1CN1 + [H]; 432.7
C-H: FC(F)COC1[CH]N1 + [H]; 441.3
N-H: FC(F)COC1C[N]1 + [H]; 406.9